# Reaction thermochemistry (calculated, gas phase, 298.15 K, from a machine-learned potential, ±3 kJ/mol)

reaction                                                                 ΔH (kJ/mol)  Gibbs energy of reaction (kJ/mol)  log10 K
O=C(NCS)OCc1ccccc1 + ClCl ⇌ O=C(NCS)OCc1ccc(Cl)cc1 + Cl                  -118         -114                               20.0
O=C(NCS)OCc1ccccc1 + ClCl ⇌ O=C(NCS)OCc1ccccc1Cl + Cl                    -123         -119                               20.9
N=C(O)Cc1cccs1 + C ⇌ CC(=N)O + Cc1cccs1                                  9            -1                                 0.2
N=C(O)Cc1cccs1 + C ⇌ CCc1cccs1 + N=CO                                    35           27                                 -4.7
O=C(O)c1cncc(-c2ccccc2)c1 ⇌ c1ccc(-c2cccnc2)cc1 + O=C=O                  -20          -65                                11.3
O=C(O)c1cncc(-c2ccccc2)c1 + ClCl ⇌ O=C(O)c1cncc(-c2ccccc2)c1Cl + Cl      -94          -91                                15.9
CC=C=CS(C)=O + O ⇌ CC=CC(O)S(C)=O                                        -108         -57                                10.0
CC=C=CS(C)=O + BrBr ⇌ CC=C(Br)C(Br)S(C)=O                                -159         -110                               19.3
CC(C)(C)c1coc(Cc2ccccc2)n1 + ClCl ⇌ CC(C)(C)c1nc(Cc2ccccc2)oc1Cl + Cl    -102         -99                                17.3
CC(C)(C)c1coc(Cc2ccccc2)n1 + ClCl ⇌ CC(C)(C)c1coc(Cc2ccc(Cl)cc2)n1 + Cl  -123         -120                               21.1
O=C1CC([N+](=O)[O-])CN1O + ClCl ⇌ O=C1C(Cl)C([N+](=O)[O-])CN1O + Cl      -99          -98                                17.1
O=C1CC([N+](=O)[O-])CN1O + 3 [H][H] ⇌ NC1CC(=O)N(O)C1 + 2 O              -446         -432                               75.6